**Conformers, calculated (isolated molecules, atoms numbered as in the SMILES, hydrogens last, from a machine-learned potential, ±0.4 kJ/mol)**

C[C@@H](N)[C@H](C)c1ccncc1C(=O)N1CCc2ncccc21:

conformer	shape	relative energy (kJ/mol)
1	C1-C2-N3-H27 -47°; C1-C2-C4-C5 -56°; C2-C4-C6-C7 92°; C10-C11-C12-O13 -85°; C11-C12-N14-C15 5°	0.00
2	C1-C2-N3-H27 -45°; C1-C2-C4-C5 -174°; C2-C4-C6-C7 72°; C10-C11-C12-O13 -72°; C11-C12-N14-C15 -9°	3.10
3	C1-C2-N3-H27 54°; C1-C2-C4-C5 174°; C2-C4-C6-C7 63°; C10-C11-C12-O13 -116°; C11-C12-N14-C15 -172°	3.14
4	C1-C2-N3-H27 61°; C1-C2-C4-C5 180°; C2-C4-C6-C7 62°; C10-C11-C12-O13 -117°; C11-C12-N14-C15 -172°	4.86
5	C1-C2-N3-H27 63°; C1-C2-C4-C5 -61°; C2-C4-C6-C7 99°; C10-C11-C12-O13 -69°; C11-C12-N14-C15 174°	5.23

C/C(O)=C/[C@H]1CO1:

conformer	shape	relative energy (kJ/mol)
1	C1-C2-O3-H11 177°; C2-C4-C5-C6 -64°; hydrogen bond O3-H···O7 1.81 Å	0.00
2	C1-C2-O3-H11 -5°; C2-C4-C5-C6 152°	19.65
3	C1-C2-O3-H11 -180°; C2-C4-C5-C6 57°	20.19

C/C(O)=C\[C@H]1CO1:

conformer	shape	relative energy (kJ/mol)
1	C1-C2-O3-H11 -180°; C2-C4-C5-C6 -133°	0.00
2	C1-C2-O3-H11 -179°; C2-C4-C5-C6 86°	1.26
3	C1-C2-O3-H11 3°; C2-C4-C5-C6 -102°	3.58
4	C1-C2-O3-H11 0°; C2-C4-C5-C6 56°	6.60

CC(C)c1cccc(/N=C/c2csnn2)c1C(C)C:

conformer	shape	relative energy (kJ/mol)
1	C1-C2-C4-C5 -24°; C7-C8-N9-C10 -45°; N9-C10-C11-C12 -1°; C8-C16-C17-C18 -58°	0.00
2	C1-C2-C4-C5 -25°; C7-C8-N9-C10 45°; N9-C10-C11-C12 2°; C8-C16-C17-C18 -64°	0.39
3	C1-C2-C4-C5 -59°; C7-C8-N9-C10 49°; N9-C10-C11-C12 3°; C8-C16-C17-C18 110°	3.31
4	C1-C2-C4-C5 115°; C7-C8-N9-C10 -45°; N9-C10-C11-C12 -1°; C8-C16-C17-C18 -61°	7.07